# Computed conformers (gas phase, atoms numbered as in the SMILES, hydrogens last, ±0.004 eV)

## CSc1ccnn1C(=O)O

| conformer | shape | ΔE (eV) |
| --- | --- | --- |
| 1 | C1-S2-C3-C4 0°; N6-N7-C8-O9 -180°; N7-C8-O10-H16 0°; hydrogen bond O10-H···N6 1.95 Å | 0.000 |
| 2 | C1-S2-C3-C4 -120°; N6-N7-C8-O9 178°; N7-C8-O10-H16 1°; hydrogen bond O10-H···N6 1.91 Å | 0.083 |
| 3 | C1-S2-C3-C4 0°; N6-N7-C8-O9 180°; N7-C8-O10-H16 -180° | 0.178 |
| 4 | C1-S2-C3-C4 -114°; N6-N7-C8-O9 170°; N7-C8-O10-H16 179° | 0.270 |
| 5 | C1-S2-C3-C4 -108°; N6-N7-C8-O9 -9°; N7-C8-O10-H16 178° | 0.387 |

## CSc1ccnnc1O[C@]1(NC(C)=O)C[C@H](CO)CS[C@@H]1C#N

| conformer | shape | ΔE (eV) |
| --- | --- | --- |
| 1 | C1-S2-C3-C4 -140°; N7-C8-O9-C10 5°; C8-O9-C10-N11 -57°; O9-C10-N11-C12 -88°; C10-N11-C12-C13 167°; O9 on C10 equatorial; N11 on C10 axial; C17 on C16 equatorial; C22 on C21 axial; hydrogen bond N11-H···N7 2.19 Å; hydrogen bond O18-H···O14 2.21 Å | 0.000 |
| 2 | C1-S2-C3-C4 -139°; N7-C8-O9-C10 5°; C8-O9-C10-N11 -57°; O9-C10-N11-C12 -87°; C10-N11-C12-C13 172°; O9 on C10 equatorial; N11 on C10 axial; C17 on C16 equatorial; C22 on C21 axial; hydrogen bond N11-H···N7 2.21 Å | 0.031 |
| 3 | C1-S2-C3-C4 -136°; N7-C8-O9-C10 4°; C8-O9-C10-N11 -56°; O9-C10-N11-C12 -82°; C10-N11-C12-C13 167°; O9 on C10 equatorial; N11 on C10 axial; C17 on C16 equatorial; C22 on C21 axial; hydrogen bond N11-H···N7 2.24 Å | 0.037 |
| 4 | C1-S2-C3-C4 -146°; N7-C8-O9-C10 12°; C8-O9-C10-N11 47°; O9-C10-N11-C12 53°; C10-N11-C12-C13 -165°; O9 on C10 equatorial; N11 on C10 axial; C17 on C16 equatorial; C22 on C21 axial | 0.066 |
| 5 | C1-S2-C3-C4 -126°; N7-C8-O9-C10 -15°; C8-O9-C10-N11 -50°; O9-C10-N11-C12 -56°; C10-N11-C12-C13 -13°; O9 on C10 equatorial; N11 on C10 axial; C17 on C16 equatorial; C22 on C21 axial | 0.238 |

## CSc1ccnnc1O[C@]1(NC(C)=O)C[C@@H](CO)CS[C@H]1C#N

| conformer | shape | ΔE (eV) |
| --- | --- | --- |
| 1 | C1-S2-C3-C4 0°; N7-C8-O9-C10 1°; C8-O9-C10-N11 54°; O9-C10-N11-C12 58°; C10-N11-C12-C13 -170°; O9 on C10 axial; N11 on C10 equatorial; C17 on C16 equatorial; C22 on C21 axial | 0.000 |
| 2 | C1-S2-C3-C4 -1°; N7-C8-O9-C10 6°; C8-O9-C10-N11 51°; O9-C10-N11-C12 57°; C10-N11-C12-C13 -168°; O9 on C10 axial; N11 on C10 equatorial; C17 on C16 equatorial; C22 on C21 axial | 0.010 |
| 3 | C1-S2-C3-C4 -146°; N7-C8-O9-C10 13°; C8-O9-C10-N11 48°; O9-C10-N11-C12 51°; C10-N11-C12-C13 -166°; O9 on C10 axial; N11 on C10 equatorial; C17 on C16 equatorial; C22 on C21 axial | 0.041 |
| 4 | C1-S2-C3-C4 -123°; N7-C8-O9-C10 10°; C8-O9-C10-N11 -174°; O9-C10-N11-C12 -68°; C10-N11-C12-C13 166°; O9 on C10 equatorial; N11 on C10 axial; C17 on C16 axial; C22 on C21 equatorial; hydrogen bond O18-H···O14 1.96 Å | 0.181 |
| 5 | C1-S2-C3-C4 -122°; N7-C8-O9-C10 5°; C8-O9-C10-N11 -175°; O9-C10-N11-C12 -64°; C10-N11-C12-C13 171°; O9 on C10 equatorial; N11 on C10 axial; C17 on C16 axial; C22 on C21 equatorial | 0.273 |

## CSc1ccnnc1O[C@]1(NC(C)=O)C[C@@H](CO)CS[C@@H]1C#N

| conformer | shape | ΔE (eV) |
| --- | --- | --- |
| 1 | C1-S2-C3-C4 -1°; N7-C8-O9-C10 6°; C8-O9-C10-N11 -59°; O9-C10-N11-C12 -75°; C10-N11-C12-C13 166°; hydrogen bond N11-H···N7 2.25 Å | 0.000 |
| 2 | C1-S2-C3-C4 -5°; N7-C8-O9-C10 68°; C8-O9-C10-N11 62°; O9-C10-N11-C12 174°; C10-N11-C12-C13 -172°; O9 on C10 axial; N11 on C10 equatorial; C17 on C16 equatorial; C22 on C21 equatorial | 0.032 |
| 3 | C1-S2-C3-C4 -138°; N7-C8-O9-C10 2°; C8-O9-C10-N11 -57°; O9-C10-N11-C12 -70°; C10-N11-C12-C13 166°; hydrogen bond N11-H···N7 2.26 Å | 0.087 |
| 4 | C1-S2-C3-C4 -124°; N7-C8-O9-C10 7°; C8-O9-C10-N11 49°; O9-C10-N11-C12 51°; C10-N11-C12-C13 -166° | 0.116 |
| 5 | C1-S2-C3-C4 -122°; N7-C8-O9-C10 -26°; C8-O9-C10-N11 68°; O9-C10-N11-C12 173°; C10-N11-C12-C13 166°; hydrogen bond N11-H···N7 2.07 Å | 0.149 |